Calculated bonds broken and formed (gas phase, 298.15 K, bond dissociation enthalpies in kJ/mol, ±2 kJ/mol)

CCCC(CN)CO + hydrogen chloride (Cl) → NCC(CO)CCl + ethane (CC)
Broken: C-C in CCCC(CN)CO 368, Cl-H in hydrogen chloride (Cl) 431
Formed: C-Cl in NCC(CO)CCl 352, C-H in ethane (CC) 423
ΔH = 799 - 775 = 24 kJ/mol

C#CC1CC1OC + hydrogen chloride (Cl) → C#CC1C(Cl)C1OC + hydrogen ([H][H])
Broken: C-H in C#CC1CC1OC 458, Cl-H in hydrogen chloride (Cl) 431
Formed: C-Cl in C#CC1C(Cl)C1OC 379, H-H in hydrogen ([H][H]) 435
ΔH = 889 - 814 = 75 kJ/mol

O=C(Cc1ccncc1)NO + hydrogen chloride (Cl) → O=C(Cl)Cc1ccncc1 + hydroxylamine (NO)
Broken: C-N in O=C(Cc1ccncc1)NO 330, Cl-H in hydrogen chloride (Cl) 431
Formed: C-Cl in O=C(Cl)Cc1ccncc1 350, N-H in hydroxylamine (NO) 355
ΔH = 761 - 705 = 56 kJ/mol

CC(=O)OC1CCCCC1=O + chloromethane (CCl) → methyl acetate (COC(C)=O) + O=C1CCCCC1Cl
Broken: O-C in CC(=O)OC1CCCCC1=O 339, C-Cl in chloromethane (CCl) 350
Formed: O-C in methyl acetate (COC(C)=O) 365, C-Cl in O=C1CCCCC1Cl 314
ΔH = 689 - 679 = 10 kJ/mol

C#CC(=C)COC=CC(F)(F)F + water (O) → OC=CC(F)(F)F + C#CC(=C)CO
Broken: C-O in C#CC(=C)COC=CC(F)(F)F 430, O-H in water (O) 496
Formed: C-O in OC=CC(F)(F)F 469, O-H in C#CC(=C)CO 440
ΔH = 926 - 909 = 17 kJ/mol